One bond to hydrogen stretched or pressed, computed positions (Å) and forces (kcal/mol/Å, ±0.2). Atoms in the order of the SMILES, hydrogens last

molecule	bond	relaxed length (Å)	length (Å)	force on H, away from its neighbour (kcal/mol/Å)	energy above the relaxed shape (kcal/mol)
N#CCO[SiH2]CO	Si5–H10	1.469	1.293	115.7	9.0
FCc1ccc(-c2ccc(C(F)(F)F)cc2)[nH]1	C2–H18	1.087	1.304	-91.7	12.2

N#CCO[SiH2]CO

{"atoms": ["N", "C", "C", "O", "Si", "C", "O", "H", "H", "H", "H", "H", "H", "H"],
 "positions": [[0.368, 0.577, 2.731], [0.098, 1.088, 1.731], [-0.234, 1.715, 0.438], [0.65, 1.295, -0.571], [0.454, -0.096, -1.439], [0.182, -1.538, -0.278], [-1.107, -1.307, 0.313], [-0.143, 2.793, 0.547], [-1.273, 1.471, 0.207], [1.541, -0.223, -2.127], [-0.728, 0.024, -2.313], [0.209, -2.501, -0.797], [0.967, -1.55, 0.484], [-1.133, -1.734, 1.171]],
 "forces": [[0.5, -0.7, 1.7], [-0.6, 0.9, -1.9], [0.8, -0.3, -0.4], [-1.1, 1.0, 1.8], [-94.3, 10.2, 59.3], [-0.7, 0.5, 0.2], [-0.4, -0.4, 0.6], [-0.1, 0.2, 0.1], [-0.1, -0.1, -0.1], [97.3, -11.1, -61.7], [-1.2, 0.1, 0.3], [-0.1, -0.1, 0.2], [-0.1, -0.1, 0.0], [0.0, -0.2, -0.1]]}

FCc1ccc(-c2ccc(C(F)(F)F)cc2)[nH]1

{"atoms": ["F", "C", "C", "C", "C", "C", "C", "C", "C", "C", "C", "F", "F", "F", "C", "C", "N", "H", "H", "H", "H", "H", "H", "H", "H", "H"],
 "positions": [[-4.904, 0.549, 0.706], [-4.256, 1.622, 0.09], [-3.002, 1.183, -0.556], [-2.643, 1.152, -1.884], [-1.315, 0.67, -1.955], [-0.895, 0.407, -0.665], [0.368, -0.124, -0.169], [0.456, -0.774, 1.064], [1.67, -1.267, 1.527], [2.811, -1.122, 0.751], [4.139, -1.629, 1.223], [4.701, -2.452, 0.327], [4.049, -2.3, 2.375], [5.01, -0.627, 1.417], [2.74, -0.486, -0.486], [1.531, 0.013, -0.938], [-1.934, 0.729, 0.171], [-5.063, 2.124, -0.803], [-4.078, 2.361, 0.873], [-3.275, 1.442, -2.707], [-0.736, 0.499, -2.846], [-0.433, -0.93, 1.661], [1.723, -1.771, 2.479], [3.632, -0.372, -1.086], [1.483, 0.529, -1.886], [-1.914, 0.657, 1.171]],
 "forces": [[1.9, 5.5, -4.1], [-52.0, 26.4, -52.2], [-4.3, 1.7, -4.7], [0.0, 0.0, 0.0], [0.9, -0.2, -0.3], [-1.0, 0.4, -0.1], [0.3, 0.3, 0.0], [0.1, -0.3, 0.2], [0.5, 0.5, -0.9], [-0.7, -0.1, 0.3], [0.5, -0.3, 0.8], [0.0, -0.1, -0.2], [-0.1, 0.3, -0.4], [-0.3, -0.1, 0.0], [-0.7, 0.4, -0.1], [0.3, -0.4, 0.4], [0.0, -0.4, 0.3], [57.6, -34.6, 62.4], [-3.5, 1.3, -2.9], [0.1, -0.2, 0.6], [-0.3, 0.1, 0.3], [0.1, 0.0, 0.0], [0.0, -0.2, 0.4], [0.3, 0.0, -0.2], [0.1, 0.1, -0.1], [0.2, 0.0, 0.6]]}